Calculated conformers (isolated molecules, atoms numbered as in the SMILES, hydrogens last, machine-learned potential, ±0.4 kJ/mol)

COc1ccc(/C(CCC(C)=O)=N\O)cc1:

conformer: shape, energy above the lowest (kJ/mol)
1: C1-O2-C3-C4 -180°; C5-C6-C7-C8 127°; C6-C7-C8-C9 153°; C7-C8-C9-C10 -67°; C8-C9-C10-C11 163°, 0.00
2: C1-O2-C3-C4 0°; C5-C6-C7-C8 126°; C6-C7-C8-C9 166°; C7-C8-C9-C10 -67°; C8-C9-C10-C11 156°, 0.18
3: C1-O2-C3-C4 0°; C5-C6-C7-C8 126°; C6-C7-C8-C9 154°; C7-C8-C9-C10 -66°; C8-C9-C10-C11 162°, 0.37
4: C1-O2-C3-C4 0°; C5-C6-C7-C8 123°; C6-C7-C8-C9 -64°; C7-C8-C9-C10 -58°; C8-C9-C10-C11 -58°, 4.51

CC(C)c1cc(OC(F)(F)F)on1:

1: C1-C2-C4-C5 62°; C5-C6-O7-C8 0°; C6-O7-C8-F9 61°, 0.00
2: C1-C2-C4-C5 118°; C5-C6-O7-C8 -1°; C6-O7-C8-F9 -60°, 5.17
3: C1-C2-C4-C5 62°; C5-C6-O7-C8 180°; C6-O7-C8-F9 61°, 5.95
4: C1-C2-C4-C5 61°; C5-C6-O7-C8 -178°; C6-O7-C8-F9 60°, 7.74

CC(=O)COCOC[SiH3]:

1: C1-C2-C4-O5 12°; C2-C4-O5-C6 -172°; C4-O5-C6-O7 -64°; O5-C6-O7-C8 -67°; C6-O7-C8-Si9 179°, 0.00
2: C1-C2-C4-O5 176°; C2-C4-O5-C6 77°; C4-O5-C6-O7 69°; O5-C6-O7-C8 68°; C6-O7-C8-Si9 -176°, 1.08
3: C1-C2-C4-O5 -170°; C2-C4-O5-C6 -79°; C4-O5-C6-O7 -72°; O5-C6-O7-C8 -70°; C6-O7-C8-Si9 57°, 1.94
4: C1-C2-C4-O5 11°; C2-C4-O5-C6 179°; C4-O5-C6-O7 -68°; O5-C6-O7-C8 -68°; C6-O7-C8-Si9 94°, 5.33
5: C1-C2-C4-O5 13°; C2-C4-O5-C6 -170°; C4-O5-C6-O7 -63°; O5-C6-O7-C8 -68°; C6-O7-C8-Si9 -88°, 5.88

CN(C)[C@@]12CCC[C@H](S)[C@@]1(CCO)[C@@H](N)C2:

1: C1-N2-C4-C5 84°; C7-C8-S9-H30 -180°; C8-C10-C11-C12 72°; C10-C11-C12-O13 -95°; C11-C12-O13-H35 81°; hydrogen bond N15-H···N2 2.25 Å, 0.00
2: C1-N2-C4-C5 -35°; C7-C8-S9-H30 42°; C8-C10-C11-C12 70°; C10-C11-C12-O13 -100°; C11-C12-O13-H35 80°; hydrogen bond N15-H···N2 2.25 Å, 9.39
3: C1-N2-C4-C5 82°; C7-C8-S9-H30 172°; C8-C10-C11-C12 172°; C10-C11-C12-O13 84°; C11-C12-O13-H35 171°; hydrogen bond N15-H···N2 2.21 Å, 10.10
4: C1-N2-C4-C5 84°; C7-C8-S9-H30 -54°; C8-C10-C11-C12 -179°; C10-C11-C12-O13 -173°; C11-C12-O13-H35 180°; hydrogen bond N15-H···N2 2.25 Å, 11.51
5: C1-N2-C4-C5 89°; C7-C8-S9-H30 -127°; C8-C10-C11-C12 60°; C10-C11-C12-O13 56°; C11-C12-O13-H35 174°; hydrogen bond N15-H···N2 2.23 Å, 13.98